## Calculated enthalpies of isomers (gas phase, 298.15 K)

### C5H7NO6 (±2 kJ/mol)

isomer: enthalpy above the lowest of these (kJ/mol)
- CC(=O)CCC(=O)OO[N+](=O)[O-]: 421
- O=C(O)CCC(=O)OC[N+](=O)[O-]: 28
- COC(=O)COC(=O)C[N+](=O)[O-]: 104
- CC(=O)OCOC(=O)C[N+](=O)[O-]: 80
- COC(=O)CC(=O)OC[N+](=O)[O-]: 89
- CC(=O)OCOC(=O)CON=O: 75
- COC(=O)[C@H](C[N+](=O)[O-])C(=O)O: 40
- O=C(O)CC[C@H](C(=O)O)[N+](=O)[O-]: 0

### C15H24N2O3SSi (±4 kJ/mol)

- C[Si](C)(C)[C@H]1c2cccnc2[C@H](S(N)(=O)=O)CCC[C@@H]1C=O: 94
- C[Si](C)(C)c1ccc(C(=O)N[C@H]2CCC[C@@H]2S(N)(=O)=O)cc1: 0
- C[Si](C)(C)C(=O)c1cc([C@H](C2CCCC2)S(C)(=O)=O)ncn1: 129

### C11H12N2O3 (±1.1 kJ/mol)

- CC(=O)[C@H]1CCc2cccnc2[C@@H]1[N+](=O)[O-]: 0
- CC(=O)[C@H]1CCc2cccnc2[C@H]1[N+](=O)[O-]: 3

### C9H19NOS (±2 kJ/mol)

- CN(C)[C@H]1OC[C@@H](C(C)(C)C)S1: 79
- CSCN(C)C(=O)CC(C)(C)C: 1
- CC(C)[C@H]1CNCSC[C@H]1CO: 83
- CC(C)[C@H]1CSCN(CCO)C1: 68
- CN[C@]1(SCC(C)C)CCOC1: 100
- CSN1CCO[C@H](C(C)(C)C)C1: 97
- CSCC(=O)N(C)CC(C)(C)C: 0
- CN(C)[C@]1(CCO)CCCCS1: 81